A relaxed molecule, calculated positions (bohr). Atoms in no particular order

Positions:
H1 0.368 -3.721 -3.971
H2 -2.956 -0.100 -3.823
N3 5.887 2.212 3.127
H4 6.555 4.975 0.480
N5 -3.244 5.874 -1.706
H6 -4.863 -0.296 0.433
C7 -1.182 -0.163 -2.776
N8 -3.239 0.122 1.354
H9 0.937 -3.084 -0.784
H10 4.784 -0.573 5.594
C11 -0.470 -2.899 -2.273
C12 -2.710 -4.530 -1.637
H13 0.495 -1.116 3.779
C14 -1.490 1.408 -0.332
O15 -4.883 -4.051 -2.121
C16 5.171 3.636 1.167
C17 2.816 3.478 0.027
C18 1.067 1.743 0.950
C19 1.780 0.258 2.992
C20 4.191 0.567 4.001
H21 2.355 4.717 -1.534
H22 -3.661 1.227 2.856
H23 0.261 0.746 -3.927
H24 -3.522 -7.665 -0.255
O25 -1.999 -6.698 -0.524
C26 -2.444 3.931 -1.101

Bonds of each atom but hydrogen, with their lengths:
N3: C16 2.526, C20 2.519
N5: C26 2.187
C7: H2 2.061, C11 2.872, C14 2.922, H23 2.058
N8: H6 1.913, C14 2.749, H22 1.912
C11: H1 2.064, C7 2.872, H9 2.057, C12 2.843
C12: C11 2.843, O15 2.277, O25 2.539
C14: C7 2.922, N8 2.749, C18 2.880, C26 2.805
O15: C12 2.277
C16: N3 2.526, H4 2.045, C17 2.621
C17: C16 2.621, C18 2.631, H21 2.046
C18: C14 2.880, C17 2.631, C19 2.624
C19: H13 2.039, C18 2.624, C20 2.632
C20: N3 2.519, H10 2.047, C19 2.632
O25: C12 2.539, H24 1.824
C26: N5 2.187, C14 2.805

Double bond: C12=O15
Triple bond: N5#C26
Aromatic bonds: N3:C16, N3:C20, C16:C17, C17:C18, C18:C19, C19:C20

SMILES: N#C[C@@](N)(CCC(=O)O)c1ccncc1

Atoms in the order of the SMILES: N5, C26, C14, N8, C7, C11, C12, O15, O25, C18, C19, C20, N3, C16, C17